Computed enthalpies of homolysis (gas phase, 298.15 K, ±0.03 eV):

NCc1ccc2ccc(S)nc2c1

{"bond": "C-N", "radicals_formed": "[NH2] (amino radical) + [CH2]c1ccc2ccc(S)nc2c1", "enthalpy_of_homolysis_ev": 3.158}
{"bond": "C-C", "radicals_formed": "[CH2]N + Sc1ccc2cc[c]cc2n1", "enthalpy_of_homolysis_ev": 4.156}
{"bond": "C-S", "radicals_formed": "NCc1ccc2cc[c]nc2c1 + [SH] (sulfanyl radical)", "enthalpy_of_homolysis_ev": 3.668}
{"bond": "N-H", "radicals_formed": "[NH]Cc1ccc2ccc(S)nc2c1 + [H] (hydrogen atom)", "enthalpy_of_homolysis_ev": 4.351}
{"bond": "C-H", "radicals_formed": "N[CH]c1ccc2ccc(S)nc2c1 + [H] (hydrogen atom)", "enthalpy_of_homolysis_ev": 3.395}
{"bond": "C-H", "radicals_formed": "NCc1[c]cc2ccc(S)nc2c1 + [H] (hydrogen atom)", "enthalpy_of_homolysis_ev": 4.906}
{"bond": "C-H", "radicals_formed": "NCc1c[c]c2ccc(S)nc2c1 + [H] (hydrogen atom)", "enthalpy_of_homolysis_ev": 4.886}
{"bond": "C-H", "radicals_formed": "NCc1ccc2[c]cc(S)nc2c1 + [H] (hydrogen atom)", "enthalpy_of_homolysis_ev": 4.880}
{"bond": "C-H", "radicals_formed": "NCc1ccc2c[c]c(S)nc2c1 + [H] (hydrogen atom)", "enthalpy_of_homolysis_ev": 4.925}
{"bond": "S-H", "radicals_formed": "NCc1ccc2ccc([S])nc2c1 + [H] (hydrogen atom)", "enthalpy_of_homolysis_ev": 3.754}
{"bond": "C-H", "radicals_formed": "NCc1[c]c2nc(S)ccc2cc1 + [H] (hydrogen atom)", "enthalpy_of_homolysis_ev": 4.982}

NCc1ccc2ccc([N+](=O)[O-])cc2n1

{"bond": "C-N", "radicals_formed": "[NH2] (amino radical) + [CH2]c1ccc2ccc([N+](=O)[O-])cc2n1", "enthalpy_of_homolysis_ev": 3.247}
{"bond": "C-C", "radicals_formed": "[CH2]N + O=[N+]([O-])c1ccc2cc[c]nc2c1", "enthalpy_of_homolysis_ev": 4.006}
{"bond": "N-H", "radicals_formed": "[NH]Cc1ccc2ccc([N+](=O)[O-])cc2n1 + [H] (hydrogen atom)", "enthalpy_of_homolysis_ev": 4.330}
{"bond": "C-H", "radicals_formed": "N[CH]c1ccc2ccc([N+](=O)[O-])cc2n1 + [H] (hydrogen atom)", "enthalpy_of_homolysis_ev": 3.207}
{"bond": "C-H", "radicals_formed": "NCc1[c]cc2ccc([N+](=O)[O-])cc2n1 + [H] (hydrogen atom)", "enthalpy_of_homolysis_ev": 4.902}
{"bond": "C-H", "radicals_formed": "NCc1c[c]c2ccc([N+](=O)[O-])cc2n1 + [H] (hydrogen atom)", "enthalpy_of_homolysis_ev": 4.885}
{"bond": "C-H", "radicals_formed": "NCc1ccc2[c]cc([N+](=O)[O-])cc2n1 + [H] (hydrogen atom)", "enthalpy_of_homolysis_ev": 4.925}
{"bond": "C-H", "radicals_formed": "NCc1ccc2c[c]c([N+](=O)[O-])cc2n1 + [H] (hydrogen atom)", "enthalpy_of_homolysis_ev": 5.025}
{"bond": "C-H", "radicals_formed": "NCc1ccc2ccc([N+](=O)[O-])[c]c2n1 + [H] (hydrogen atom)", "enthalpy_of_homolysis_ev": 5.103}
{"bond": "C-N", "radicals_formed": "NCc1ccc2cc[c]cc2n1 + O=[N+][O-]", "enthalpy_of_homolysis_ev": 3.163}

NCc1ccc2ccc([N+](=O)[O-])nc2c1

{"bond": "C-N", "radicals_formed": "[NH2] (amino radical) + [CH2]c1ccc2ccc([N+](=O)[O-])nc2c1", "enthalpy_of_homolysis_ev": 3.171}
{"bond": "C-C", "radicals_formed": "[CH2]N + O=[N+]([O-])c1ccc2cc[c]cc2n1", "enthalpy_of_homolysis_ev": 4.193}
{"bond": "N-H", "radicals_formed": "[NH]Cc1ccc2ccc([N+](=O)[O-])nc2c1 + [H] (hydrogen atom)", "enthalpy_of_homolysis_ev": 4.356}
{"bond": "C-H", "radicals_formed": "N[CH]c1ccc2ccc([N+](=O)[O-])nc2c1 + [H] (hydrogen atom)", "enthalpy_of_homolysis_ev": 3.363}
{"bond": "C-H", "radicals_formed": "NCc1[c]cc2ccc([N+](=O)[O-])nc2c1 + [H] (hydrogen atom)", "enthalpy_of_homolysis_ev": 4.923}
{"bond": "C-H", "radicals_formed": "NCc1c[c]c2ccc([N+](=O)[O-])nc2c1 + [H] (hydrogen atom)", "enthalpy_of_homolysis_ev": 4.904}
{"bond": "C-H", "radicals_formed": "NCc1ccc2[c]cc([N+](=O)[O-])nc2c1 + [H] (hydrogen atom)", "enthalpy_of_homolysis_ev": 4.914}
{"bond": "C-H", "radicals_formed": "NCc1ccc2c[c]c([N+](=O)[O-])nc2c1 + [H] (hydrogen atom)", "enthalpy_of_homolysis_ev": 5.002}
{"bond": "C-H", "radicals_formed": "NCc1[c]c2nc([N+](=O)[O-])ccc2cc1 + [H] (hydrogen atom)", "enthalpy_of_homolysis_ev": 5.008}
{"bond": "C-N", "radicals_formed": "NCc1ccc2cc[c]nc2c1 + O=[N+][O-]", "enthalpy_of_homolysis_ev": 2.858}

NCc1ccc2cccnc2c1

{"bond": "C-N", "radicals_formed": "[NH2] (amino radical) + [CH2]c1ccc2cccnc2c1", "enthalpy_of_homolysis_ev": 3.157}
{"bond": "C-C", "radicals_formed": "[CH2]N + [c]1ccc2cccnc2c1", "enthalpy_of_homolysis_ev": 4.156}
{"bond": "N-H", "radicals_formed": "[NH]Cc1ccc2cccnc2c1 + [H] (hydrogen atom)", "enthalpy_of_homolysis_ev": 4.351}
{"bond": "C-H", "radicals_formed": "N[CH]c1ccc2cccnc2c1 + [H] (hydrogen atom)", "enthalpy_of_homolysis_ev": 3.461}
{"bond": "C-H", "radicals_formed": "NCc1[c]cc2cccnc2c1 + [H] (hydrogen atom)", "enthalpy_of_homolysis_ev": 4.899}
{"bond": "C-H", "radicals_formed": "NCc1c[c]c2cccnc2c1 + [H] (hydrogen atom)", "enthalpy_of_homolysis_ev": 4.883}
{"bond": "C-H", "radicals_formed": "NCc1ccc2[c]ccnc2c1 + [H] (hydrogen atom)", "enthalpy_of_homolysis_ev": 4.870}
{"bond": "C-H", "radicals_formed": "NCc1ccc2c[c]cnc2c1 + [H] (hydrogen atom)", "enthalpy_of_homolysis_ev": 4.913}
{"bond": "C-H", "radicals_formed": "NCc1ccc2cc[c]nc2c1 + [H] (hydrogen atom)", "enthalpy_of_homolysis_ev": 4.600}
{"bond": "C-H", "radicals_formed": "NCc1[c]c2ncccc2cc1 + [H] (hydrogen atom)", "enthalpy_of_homolysis_ev": 4.982}